**Conformers (computed, gas phase, atoms numbered as in the SMILES, hydrogens last, ±0.4 kJ/mol)**

CC(=O)O[C@H]1CCC[C@H](S(C)(=O)=O)O1:

| conformer | shape | ΔE (kJ/mol) |
| --- | --- | --- |
| 1 | C1-C2-O4-C5 179°; C2-O4-C5-C6 164°; C8-C9-S10-C11 -175°; O4 on C5 equatorial; S10 on C9 axial | 0.00 |
| 2 | C1-C2-O4-C5 178°; C2-O4-C5-C6 160°; C8-C9-S10-C11 -174°; O4 on C5 axial; S10 on C9 equatorial | 4.02 |
| 3 | C1-C2-O4-C5 178°; C2-O4-C5-C6 86°; C8-C9-S10-C11 -175°; O4 on C5 axial; S10 on C9 equatorial | 6.49 |
| 4 | C1-C2-O4-C5 176°; C2-O4-C5-C6 86°; C8-C9-S10-C11 -73°; O4 on C5 axial; S10 on C9 equatorial | 11.28 |
| 5 | C1-C2-O4-C5 179°; C2-O4-C5-C6 166°; C8-C9-S10-C11 -171° | 16.54 |

c1ccc(NNCN[C@]23CCCC[C@@H]2OCO3)cc1:

| conformer | shape | ΔE (kJ/mol) |
| --- | --- | --- |
| 1 | C3-C4-N5-N6 -160°; C4-N5-N6-C7 -147°; N5-N6-C7-N8 -54°; N6-C7-N8-C9 -54°; C7-N8-C9-C10 -55°; N8 on C9 axial; O17 on C9 equatorial; O15 on C14 equatorial; hydrogen bond N5-H···O17 2.22 Å | 0.00 |
| 2 | C3-C4-N5-N6 -24°; C4-N5-N6-C7 -83°; N5-N6-C7-N8 -53°; N6-C7-N8-C9 150°; C7-N8-C9-C10 -79°; N8 on C9 axial; O17 on C9 equatorial; O15 on C14 equatorial | 1.27 |
| 3 | C3-C4-N5-N6 156°; C4-N5-N6-C7 -92°; N5-N6-C7-N8 -54°; N6-C7-N8-C9 -94°; C7-N8-C9-C10 -170°; N8 on C9 axial; O17 on C9 equatorial; O15 on C14 equatorial; hydrogen bond N6-H···O15 2.29 Å | 3.40 |
| 4 | C3-C4-N5-N6 165°; C4-N5-N6-C7 -113°; N5-N6-C7-N8 80°; N6-C7-N8-C9 -106°; C7-N8-C9-C10 -60°; N8 on C9 axial; O17 on C9 equatorial; O15 on C14 equatorial | 12.13 |
| 5 | C3-C4-N5-N6 23°; C4-N5-N6-C7 -147°; N5-N6-C7-N8 -179°; N6-C7-N8-C9 -177°; C7-N8-C9-C10 -74°; N8 on C9 axial; O17 on C9 equatorial; O15 on C14 equatorial | 18.56 |

C=C/C=C(/C=O)C(=O)C(C)=O:

| conformer | shape | ΔE (kJ/mol) |
| --- | --- | --- |
| 1 | C1-C2-C3-C4 179°; C3-C4-C5-O6 -172°; C3-C4-C7-O8 37°; C4-C7-C9-C10 -139° | 0.00 |
| 2 | C1-C2-C3-C4 -180°; C3-C4-C5-O6 -9°; C3-C4-C7-O8 -30°; C4-C7-C9-C10 168° | 8.99 |
| 3 | C1-C2-C3-C4 -37°; C3-C4-C5-O6 -176°; C3-C4-C7-O8 53°; C4-C7-C9-C10 -146° | 17.44 |

O=C(O)C/C(=C/F)C1CC1:

| conformer | shape | ΔE (kJ/mol) |
| --- | --- | --- |
| 1 | O1-C2-O3-H11 1°; O1-C2-C4-C5 8°; C2-C4-C5-C6 -116°; C4-C5-C8-C9 138° | 0.00 |
| 2 | O1-C2-O3-H11 0°; O1-C2-C4-C5 -113°; C2-C4-C5-C6 -121°; C4-C5-C8-C9 -82° | 2.35 |
| 3 | O1-C2-O3-H11 1°; O1-C2-C4-C5 -98°; C2-C4-C5-C6 -114°; C4-C5-C8-C9 142° | 3.28 |

O=C(O)C/C(=C\F)C1CC1:

| conformer | shape | ΔE (kJ/mol) |
| --- | --- | --- |
| 1 | O1-C2-O3-H11 -1°; O1-C2-C4-C5 -5°; C2-C4-C5-C6 115°; C4-C5-C8-C9 -147° | 0.00 |
| 2 | O1-C2-O3-H11 1°; O1-C2-C4-C5 14°; C2-C4-C5-C6 -100°; C4-C5-C8-C9 -81° | 1.06 |
| 3 | O1-C2-O3-H11 0°; O1-C2-C4-C5 -117°; C2-C4-C5-C6 -121°; C4-C5-C8-C9 -155° | 2.64 |
| 4 | O1-C2-O3-H11 0°; O1-C2-C4-C5 98°; C2-C4-C5-C6 121°; C4-C5-C8-C9 -149° | 4.33 |
| 5 | O1-C2-O3-H11 1°; O1-C2-C4-C5 -66°; C2-C4-C5-C6 -87°; C4-C5-C8-C9 -79° | 8.49 |

COc1ccc(O)c(C#N)c1:

| conformer | shape | ΔE (kJ/mol) |
| --- | --- | --- |
| 1 | C1-O2-C3-C4 -179°; C5-C6-O7-H17 -180° | 0.00 |
| 2 | C1-O2-C3-C4 0°; C5-C6-O7-H17 179° | 2.75 |
| 3 | C1-O2-C3-C4 179°; C5-C6-O7-H17 0° | 10.61 |
| 4 | C1-O2-C3-C4 -1°; C5-C6-O7-H17 1° | 13.04 |